**Conformers (calculated, isolated molecules, atoms numbered as in the SMILES, hydrogens last, from a machine-learned potential, ±0.1 kcal/mol)**

COC(=O)CBC(F)(F)F

conformer: shape, relative energy (kcal/mol)
- 1: C1-O2-C3-O4 -1°; O2-C3-C5-B6 -85°; C3-C5-B6-C7 -177°; C5-B6-C7-F8 -2°, 0.00
- 2: C1-O2-C3-O4 1°; O2-C3-C5-B6 80°; C3-C5-B6-C7 178°; C5-B6-C7-F8 -135°, 0.00
- 3: C1-O2-C3-O4 -1°; O2-C3-C5-B6 -83°; C3-C5-B6-C7 -174°; C5-B6-C7-F8 -139°, 0.03
- 4: C1-O2-C3-O4 -4°; O2-C3-C5-B6 -74°; C3-C5-B6-C7 6°; C5-B6-C7-F8 -28°, 0.61
- 5: C1-O2-C3-O4 -4°; O2-C3-C5-B6 -88°; C3-C5-B6-C7 2°; C5-B6-C7-F8 -180°, 1.65

COC(=O)CBCN

- 1: C1-O2-C3-O4 1°; O2-C3-C5-B6 87°; C3-C5-B6-C7 175°; C5-B6-C7-N8 2°; B6-C7-N8-H17 -180°, 0.00
- 2: C1-O2-C3-O4 0°; O2-C3-C5-B6 -94°; C3-C5-B6-C7 -3°; C5-B6-C7-N8 172°; B6-C7-N8-H17 46°, 0.08
- 3: C1-O2-C3-O4 0°; O2-C3-C5-B6 -97°; C3-C5-B6-C7 -6°; C5-B6-C7-N8 -173°; B6-C7-N8-H17 -50°, 0.16
- 4: C1-O2-C3-O4 -2°; O2-C3-C5-B6 -84°; C3-C5-B6-C7 -151°; C5-B6-C7-N8 -163°; B6-C7-N8-H17 -46°, 0.79

COC(=O)CBNC(C)=O

- 1: C1-O2-C3-O4 0°; O2-C3-C5-B6 127°; C3-C5-B6-N7 20°; C5-B6-N7-C8 179°; B6-N7-C8-C9 1°; hydrogen bond N7-H···O4 2.16 Å, 0.00
- 2: C1-O2-C3-O4 0°; O2-C3-C5-B6 132°; C3-C5-B6-N7 22°; C5-B6-N7-C8 178°; B6-N7-C8-C9 -178°; hydrogen bond N7-H···O4 2.09 Å, 1.22
- 3: C1-O2-C3-O4 2°; O2-C3-C5-B6 85°; C3-C5-B6-N7 142°; C5-B6-N7-C8 178°; B6-N7-C8-C9 1°, 2.36
- 4: C1-O2-C3-O4 0°; O2-C3-C5-B6 -83°; C3-C5-B6-N7 97°; C5-B6-N7-C8 -178°; B6-N7-C8-C9 -2°, 2.74
- 5: C1-O2-C3-O4 1°; O2-C3-C5-B6 86°; C3-C5-B6-N7 177°; C5-B6-N7-C8 0°; B6-N7-C8-C9 -179°, 3.91